Distorted molecules, calculated positions (nm) and forces (kJ/mol/nm, ±9). Atoms in the order of the SMILES, hydrogens last

# CC(=O)NCC(=O)CCO

Energy above the relaxed shape: 801.9 kJ/mol

atom x y z Fx Fy Fz
C1 -0.1434 0.3353 -0.1258 -16076 15 13096
C2 -0.1663 0.2286 -0.0241 4708 15 -6015
O3 -0.2402 0.2229 0.0617 -5929 865 6396
N4 -0.0848 0.1283 -0.0443 5593 -4440 -2305
C5 -0.0573 0.0107 0.0461 -6383 5622 1459
C6 0.0558 -0.0667 0.0113 -6628 -5355 10755
O7 0.1296 -0.0706 -0.0693 7952 2279 -10584
C8 0.0661 -0.1950 0.1115 395 -209 -4909
C9 0.1856 -0.2799 0.0574 4765 672 5594
O10 0.1926 -0.3285 -0.0731 -1521 -4062 3986
H11 -0.0997 0.3303 -0.1964 8745 -2508 -15917
H12 -0.1022 0.4069 -0.0805 3424 5515 4124
H13 -0.2574 0.3894 -0.1282 2833 -1540 -871
H14 -0.0112 0.1204 -0.1197 -1545 1068 852
H15 -0.1675 -0.0287 0.0562 2321 -864 -350
H16 -0.0617 0.0637 0.1487 1080 -1217 -944
H17 0.0553 -0.1567 0.2054 633 137 2822
H18 -0.0165 -0.2581 0.0880 -1222 -196 14
H19 0.2967 -0.2027 0.0799 -3001 -2151 -648
H20 0.2087 -0.3737 0.1592 -739 2303 -3557
H21 0.2029 -0.2568 -0.1236 592 4051 -3000

Bond to hydrogen, length, relaxed length, force on H away from its neighbour:
C1–H11 0.0832 0.1087 18255
C1–H12 0.0942 0.1090 7672
C1–H13 0.1262 0.1085 -3203
N4–H14 0.1057 0.1006 -1764
C5–H15 0.1175 0.1094 -1918
C5–H16 0.1156 0.1093 -1437
C8–H17 0.1020 0.1094 2583
C8–H18 0.1066 0.1093 1060
C9–H19 0.1371 0.1093 -3748
C9–H20 0.1403 0.1089 -4241
O10–H21 0.0883 0.0962 5074

# O=N[C@H](Br)Cc1ccc(C(F)(F)F)cc1

Energy above the relaxed shape: 224.1 kJ/mol

atom x y z Fx Fy Fz
O1 -0.0673 -0.3561 0.0241 1931 142 1101
N2 0.0164 -0.3202 0.1074 -3014 510 -1045
C3 -0.0458 -0.2195 0.2050 598 -231 1673
Br4 -0.2351 -0.1778 0.1869 363 -433 -195
C5 0.0372 -0.0868 0.2077 -2236 -142 1341
C6 0.0279 -0.0065 0.0809 -1246 1265 1636
C7 0.1093 -0.0385 -0.0306 824 -5939 8055
C8 0.0989 0.0213 -0.1371 -915 6898 -9027
C9 0.0104 0.1404 -0.1399 3869 -2295 -6102
C10 0.0077 0.2230 -0.2709 -2452 -2828 -859
F11 0.1232 0.2756 -0.2971 52 908 -254
F12 -0.0976 0.3111 -0.2692 1970 -650 -410
F13 -0.0203 0.1342 -0.3891 573 1949 2724
C14 -0.0672 0.1694 -0.0435 -4329 3510 3618
C15 -0.0640 0.1017 0.0774 3204 -3026 -1619
H16 -0.0357 -0.2712 0.3079 -100 742 -1563
H17 -0.0001 -0.0329 0.3045 667 -611 -1921
H18 0.1326 -0.1240 0.2284 1842 -122 175
H19 0.1734 -0.1283 -0.0215 -269 603 56
H20 0.1592 0.0020 -0.2289 -608 11 890
H21 -0.1357 0.2574 -0.0522 631 -859 30
H22 -0.1202 0.1236 0.1599 -1355 599 1696

Bond to hydrogen, length, relaxed length, force on H away from its neighbour:
C3–H16 0.1156 0.1090 -1732
C5–H17 0.1169 0.1088 -2085
C5–H18 0.1045 0.1092 1760
C7–H19 0.1107 0.1081 -640
C8–H20 0.1115 0.1081 -1063
C14–H21 0.1119 0.1080 -1065
C15–H22 0.1022 0.1081 2243

# C=C[C@H](CCO)C[C@@H](C=C)C1CC1

Energy above the relaxed shape: 145.1 kJ/mol

atom x y z Fx Fy Fz
C1 -0.1045 0.0960 -0.3337 -2034 575 -7601
C2 -0.1253 0.1261 -0.2138 -330 -29 6544
C3 -0.0285 0.0898 -0.0981 -1389 -63 691
C4 0.1132 0.0662 -0.1368 1855 -393 -323
C5 0.1935 0.1943 -0.1605 -210 492 -371
O6 0.1551 0.2633 -0.2810 2029 -264 571
C7 -0.0869 -0.0336 -0.0211 803 -894 -656
C8 -0.0280 -0.0703 0.1177 2669 1562 -978
C9 -0.0302 0.0494 0.2073 -4710 -1062 -631
C10 0.0653 0.1142 0.2629 3281 1636 1460
C11 -0.0857 -0.1928 0.1791 -820 902 262
C12 -0.0417 -0.3279 0.1393 2612 1016 -534
C13 -0.0101 -0.2724 0.2809 -173 44 -2539
H14 -0.1933 0.1230 -0.4193 2534 -917 2329
H15 -0.0085 0.0693 -0.3747 -19 -327 -2
H16 -0.2203 0.1575 -0.1702 9 133 -628
H17 -0.0356 0.1704 -0.0224 347 -15 -477
H18 0.1303 -0.0039 -0.2229 -561 638 517
H19 0.1637 0.0141 -0.0543 -78 186 -19
H20 0.2993 0.1750 -0.1763 2 -219 216
H21 0.1834 0.2618 -0.0726 2 -333 -411
H22 0.0629 0.2653 -0.2826 -2058 172 -116
H23 -0.1916 -0.0213 -0.0095 -1152 261 128
H24 -0.0756 -0.1223 -0.0863 -28 247 177
H25 0.0825 -0.0791 0.1058 -439 -787 -240
H26 -0.1359 0.0817 0.2256 798 -48 179
H27 0.0538 0.1966 0.3348 -280 -370 -560
H28 0.1706 0.0898 0.2426 -412 -100 96
H29 -0.1907 -0.1753 0.2021 -4 -415 -31
H30 -0.1116 -0.4043 0.1313 -962 -1127 -192
H31 0.0459 -0.3304 0.0640 -1503 -84 1376
H32 -0.0673 -0.3099 0.3584 -671 -706 1384
H33 0.0908 -0.2476 0.2972 890 286 380

Bond to hydrogen, length, relaxed length, force on H away from its neighbour:
C1–H14 0.1263 0.1081 -3557
C1–H15 0.1077 0.1081 65
C2–H16 0.1091 0.1086 -220
C3–H17 0.1108 0.1096 -359
C4–H18 0.1123 0.1093 -880
C4–H19 0.1099 0.1092 -138
C5–H20 0.1087 0.1088 9
C5–H21 0.1113 0.1097 -527
O6–H22 0.0922 0.0960 2063
C7–H23 0.1061 0.1095 1182
C7–H24 0.1107 0.1093 -305
C8–H25 0.1115 0.1094 -347
C9–H26 0.1120 0.1088 -738
C10–H27 0.1100 0.1081 -614
C10–H28 0.1100 0.1083 -390
C11–H29 0.1089 0.1084 -69
C12–H30 0.1039 0.1079 1491
C12–H31 0.1155 0.1081 -2034
C13–H32 0.1034 0.1079 1665
C13–H33 0.1052 0.1081 980

# N#CC[C@H](N)C(=O)NCc1ccncc1

Energy above the relaxed shape: 69.1 kJ/mol

atom x y z Fx Fy Fz
N1 -0.2695 -0.0838 -0.1684 2062 -2118 -299
C2 -0.1893 -0.1700 -0.1826 -2612 2330 291
C3 -0.0909 -0.2755 -0.1909 2095 1957 399
C4 0.0034 -0.2614 -0.0632 479 -423 -2137
N5 -0.0647 -0.2690 0.0599 -385 -1295 1321
C6 0.0865 -0.1334 -0.0763 56 616 -370
O7 0.1308 -0.0934 -0.1845 -482 -577 978
N8 0.1056 -0.0697 0.0424 1268 732 -3334
C9 0.1738 0.0563 0.0428 -669 1024 1666
C10 0.0773 0.1748 0.0728 28 -3214 -2578
C11 0.1135 0.2757 0.1490 2938 3433 3887
C12 0.0298 0.3840 0.1751 -2342 -773 -1759
N13 -0.0948 0.3929 0.1159 1099 19 939
C14 -0.1310 0.2913 0.0378 1183 -647 -283
C15 -0.0459 0.1819 0.0112 -1411 -261 -597
H16 -0.0303 -0.2563 -0.2807 -149 -247 253
H17 -0.1357 -0.3694 -0.1945 -735 -1528 -28
H18 0.0795 -0.3417 -0.0720 -530 202 217
H19 -0.0996 -0.3635 0.0768 445 248 15
H20 -0.1481 -0.2143 0.0625 -424 763 -181
H21 0.0630 -0.1089 0.1183 -1098 -887 2284
H22 0.2506 0.0568 0.1205 -19 -30 -29
H23 0.2229 0.0708 -0.0510 95 -43 -653
H24 0.2145 0.2807 0.2039 -1452 -379 -974
H25 0.0508 0.4644 0.2412 492 394 362
H26 -0.2267 0.2946 -0.0115 -199 195 67
H27 -0.0811 0.1032 -0.0583 264 507 546

Bond to hydrogen, length, relaxed length, force on H away from its neighbour:
C3–H16 0.1100 0.1088 -332
C3–H17 0.1041 0.1088 1696
C4–H18 0.1110 0.1091 -527
N5–H19 0.1021 0.1010 -379
N5–H20 0.0998 0.1015 768
N8–H21 0.0955 0.1008 2670
C9–H22 0.1093 0.1089 -34
C9–H23 0.1069 0.1091 611
C11–H24 0.1151 0.1082 -1756
C12–H25 0.1062 0.1083 621
C14–H26 0.1077 0.1083 152
C15–H27 0.1107 0.1082 -787

# C=C/C=C/C=C/C=C\B(O)O

Energy above the relaxed shape: 25.9 kJ/mol

atom x y z Fx Fy Fz
C1 -0.4456 -0.1028 0.2617 -6 -24 12
C2 -0.3569 -0.0372 0.1857 11 23 -19
C3 -0.2254 -0.0883 0.1537 -2 49 -28
C4 -0.1363 -0.0227 0.0765 -17 -61 47
C5 -0.0055 -0.0741 0.0444 -142 125 -15
C6 0.0840 -0.0090 -0.0331 723 -1113 296
C7 0.2156 -0.0722 -0.0590 -602 5603 -2823
C8 0.3108 -0.0084 -0.1385 -768 -1452 1147
B9 0.3083 0.1275 -0.2134 -134 -38 92
O10 0.4206 0.1579 -0.2857 -4 -27 20
O11 0.1996 0.2108 -0.2065 -9 -24 9
H12 -0.4219 -0.1997 0.3038 -6 13 -3
H13 -0.5430 -0.0615 0.2832 -10 6 5
H14 -0.3830 0.0598 0.1445 5 -23 10
H15 -0.1985 -0.1851 0.1948 3 -22 8
H16 -0.1631 0.0741 0.0355 -8 19 -9
H17 0.0209 -0.1710 0.0855 -15 0 12
H18 0.0588 0.0877 -0.0746 223 -62 -74
H19 0.2335 -0.1616 -0.0178 645 -3102 1421
H20 0.4023 -0.0658 -0.1493 118 83 -100
H21 0.4186 0.2420 -0.3312 -6 -8 5
H22 0.2081 0.2917 -0.2568 3 33 -16

Bond to hydrogen, length, relaxed length, force on H away from its neighbour:
C1–H12 0.1083 0.1083 -14
C1–H13 0.1080 0.1080 12
C2–H14 0.1086 0.1086 -26
C3–H15 0.1085 0.1085 23
C4–H16 0.1085 0.1085 22
C5–H17 0.1085 0.1085 1
C6–H18 0.1082 0.1082 -79
C7–H19 0.1001 0.1087 3472
C8–H20 0.1086 0.1086 66
O10–H21 0.0956 0.0956 -9
O11–H22 0.0956 0.0956 37

# N[C@H]1C=CCC[C@@H]1Cc1ccccc1

Energy above the relaxed shape: 460.7 kJ/mol

atom x y z Fx Fy Fz
N1 0.1829 0.1934 -0.1536 2184 4230 -1247
C2 0.0557 0.2150 -0.0982 -3458 -1265 261
C3 -0.0603 0.2681 -0.1894 -2033 -3430 575
C4 -0.1885 0.2038 -0.2070 4585 7455 -2331
C5 -0.2273 0.1014 -0.1238 217 -1604 4125
C6 -0.1285 0.0778 0.0000 -677 -3430 -3985
C7 0.0199 0.0770 -0.0470 -3312 -300 2616
C8 0.1065 0.0415 0.0731 -2766 -3633 678
C9 0.0783 -0.1158 0.1094 2279 1398 -2446
C10 0.0175 -0.1369 0.2309 -486 -4343 -1147
C11 -0.0124 -0.2687 0.2708 1347 1507 1266
C12 0.0463 -0.3657 0.1948 -2857 -2714 3358
C13 0.0937 -0.3633 0.0764 5377 6052 -7715
C14 0.1289 -0.2233 0.0226 -4151 -411 5816
H15 0.1674 0.1521 -0.2423 -7 -808 -1028
H16 0.2138 0.2932 -0.1830 84 -2026 506
H17 0.0554 0.2826 -0.0123 535 -45 49
H18 -0.0303 0.3508 -0.2445 48 1467 -1211
H19 -0.2550 0.2671 -0.2772 724 -1563 1073
H20 -0.2295 0.0168 -0.1817 -432 -2544 -1055
H21 -0.3232 0.1178 -0.0799 -897 4 32
H22 -0.1476 0.1483 0.0653 -607 3923 3117
H23 -0.1688 -0.0132 0.0521 939 279 -662
H24 0.0151 -0.0079 -0.1155 954 434 -657
H25 0.0793 0.0915 0.1688 657 352 -1016
H26 0.1995 0.0477 0.0307 2783 520 230
H27 -0.0191 -0.0667 0.2911 -1002 3268 1950
H28 -0.0437 -0.2981 0.3744 -110 616 -1196
H29 0.0316 -0.4635 0.2241 -248 -2012 1365
H30 0.1558 -0.4248 0.0118 -858 -1421 789
H31 0.1854 -0.1927 -0.0570 1187 41 -2109

Bond to hydrogen, length, relaxed length, force on H away from its neighbour:
N1–H15 0.0991 0.1015 1258
N1–H16 0.1085 0.1013 -1976
C2–H17 0.1093 0.1096 9
C3–H18 0.1038 0.1085 1825
C4–H19 0.1156 0.1084 -1924
C5–H20 0.1025 0.1094 2704
C5–H21 0.1067 0.1091 820
C6–H22 0.0980 0.1096 5019
C6–H23 0.1123 0.1090 -870
C7–H24 0.1092 0.1098 33
C8–H25 0.1113 0.1094 -876
C8–H26 0.1024 0.1090 2464
C10–H27 0.0995 0.1082 3856
C11–H28 0.1121 0.1081 -1236
C12–H29 0.1031 0.1082 2331
C13–H30 0.1087 0.1081 -155
C14–H31 0.1023 0.1084 2309

# C[S@](=O)c1ccc(Br)[nH]1

Energy above the relaxed shape: 134.2 kJ/mol

atom x y z Fx Fy Fz
C1 -0.1817 -0.0230 0.1691 1382 -1226 -2034
S2 -0.0008 0.0057 0.1874 -1428 4521 2235
O3 0.0055 0.1670 0.2088 44 -3741 -383
C4 0.0391 -0.0110 0.0247 1637 -1343 -1561
C5 0.0765 -0.1248 -0.0454 -501 1938 -598
C6 0.1127 -0.0743 -0.1723 1259 -6861 -3273
C7 0.1088 0.0524 -0.1840 -1140 5799 3907
Br8 0.1437 0.1809 -0.3100 127 18 -386
N9 0.0699 0.0974 -0.0494 -59 -507 -2299
H10 -0.2154 0.0480 0.0938 152 -172 -241
H11 -0.2328 0.0015 0.2567 -493 -136 1614
H12 -0.1880 -0.1303 0.1325 -385 1253 597
H13 0.0719 -0.2265 -0.0249 -152 -1253 715
H14 0.1414 -0.1383 -0.2626 -397 735 1545
H15 0.0480 0.1878 -0.0155 -47 976 164

Bond to hydrogen, length, relaxed length, force on H away from its neighbour:
C1–H10 0.1088 0.1087 7
C1–H11 0.1043 0.1088 1565
C1–H12 0.1135 0.1089 -1355
C5–H13 0.1038 0.1076 1375
C6–H14 0.1143 0.1075 -1731
N9–H15 0.0990 0.1009 958

# CO/C(CSC)=N\CCl

Energy above the relaxed shape: 319.8 kJ/mol

atom x y z Fx Fy Fz
C1 -0.0091 0.0440 0.2366 -9205 3227 614
O2 -0.0917 0.0091 0.1217 2540 460 -2074
C3 -0.0321 0.0450 -0.0080 -546 2668 4359
C4 0.0985 0.1288 -0.0001 -985 -5785 -7693
S5 0.2227 -0.0196 0.0074 963 2614 2571
C6 0.1863 -0.1127 -0.1259 1335 -434 -4600
N7 -0.1011 0.0415 -0.1114 -1281 -2194 -991
C8 -0.2336 -0.0378 -0.0972 -82 5680 -79
Cl9 -0.2231 -0.2025 -0.0968 376 -2585 238
H10 0.0812 0.0193 0.2364 7095 -2686 -323
H11 -0.0738 -0.0018 0.3112 822 -162 524
H12 -0.0152 0.1547 0.2608 -12 -933 -594
H13 0.1056 0.1559 -0.1237 131 390 3734
H14 0.1185 0.1835 0.0808 560 2518 2444
H15 0.0975 -0.1619 -0.1242 -2655 -1250 296
H16 0.2601 -0.1895 -0.1419 618 -461 824
H17 0.1944 -0.0730 -0.2323 -275 645 1288
H18 -0.2847 0.0097 -0.0059 553 -1201 -1168
H19 -0.2864 -0.0023 -0.1880 48 -511 632

Bond to hydrogen, length, relaxed length, force on H away from its neighbour:
C1–H10 0.0936 0.1087 7553
C1–H11 0.1089 0.1085 -61
C1–H12 0.1135 0.1089 -1036
C4–H13 0.1267 0.1087 -3551
C4–H14 0.0997 0.1088 3478
C6–H15 0.1015 0.1087 2933
C6–H16 0.1077 0.1088 630
C6–H17 0.1139 0.1088 -998
C8–H18 0.1149 0.1088 -1670
C8–H19 0.1109 0.1082 -704